## Calculated electron affinities of radicals (isolated molecules, 298.15 K, from a machine-learned potential, ±3 kJ/mol)

radical: anion | electron affinity (kJ/mol)
O=S(=O)([C]1CCCCO1)C1CCCCO1: O=S(=O)([C-]1CCCCO1)C1CCCCO1 | 147.4